## Calculated electron affinities of radicals (gas phase, 298.15 K, ±2 kJ/mol)

radical: anion; electron affinity (kJ/mol)
- [CH2]C(=O)CC(=O)NCN(C)C: [CH2-]C(=O)CC(=O)NCN(C)C; 253
- CC(=O)[CH]C(=O)NCN(C)C: CC(=O)[CH-]C(=O)NCN(C)C; 278
- CC(=O)CC(=O)[N]CN(C)C: CC(=O)CC(=O)[N-]CN(C)C; 299
- [CH2]C(=O)CC(=O)NC[N+](=O)[O-]: [CH2-]C(=O)CC(=O)NC[N+](=O)[O-]; 278
- CC(=O)[CH]C(=O)NC[N+](=O)[O-]: CC(=O)[CH-]C(=O)NC[N+](=O)[O-]; 316
- CC(=O)CC(=O)[N]C[N+](=O)[O-]: CC(=O)CC(=O)[N-]C[N+](=O)[O-]; 376
- [CH2]C(=O)CC(=O)NCc1ccccc1: [CH2-]C(=O)CC(=O)NCc1ccccc1; 253
- CC(=O)[CH]C(=O)NCc1ccccc1: CC(=O)[CH-]C(=O)NCc1ccccc1; 279
- CC(=O)CC(=O)[N]Cc1ccccc1: CC(=O)CC(=O)[N-]Cc1ccccc1; 316
- [CH2]C(=O)CC(=O)NCc1cccs1: [CH2-]C(=O)CC(=O)NCc1cccs1; 249
- CC(=O)[CH]C(=O)NCc1cccs1: CC(=O)[CH-]C(=O)NCc1cccs1; 281
- CC(=O)CC(=O)[N]Cc1cccs1: CC(=O)CC(=O)[N-]Cc1cccs1; 323
- [CH2]C(=O)CCC(=O)NCc1ccc(Cl)cc1: [CH2-]C(=O)CCC(=O)NCc1ccc(Cl)cc1; 262
- CC(=O)[CH]CC(=O)NCc1ccc(Cl)cc1: CC(=O)[CH-]CC(=O)NCc1ccc(Cl)cc1; 252
- CC(=O)C[CH]C(=O)NCc1ccc(Cl)cc1: CC(=O)C[CH-]C(=O)NCc1ccc(Cl)cc1; 207
- CC(=O)CCC(=O)[N]Cc1ccc(Cl)cc1: CC(=O)CCC(=O)[N-]Cc1ccc(Cl)cc1; 305
- [CH2]C(=O)CCNC(=O)CC1CCC1: [CH2-]C(=O)CCNC(=O)CC1CCC1; 236
- CC(=O)[CH]CNC(=O)CC1CCC1: CC(=O)[CH-]CNC(=O)CC1CCC1; 231
- CC(=O)CC[N]C(=O)CC1CCC1: CC(=O)CC[N-]C(=O)CC1CCC1; 294
- CC(=O)CCNC(=O)[CH]C1CCC1: CC(=O)CCNC(=O)[CH-]C1CCC1; 159
- [CH2]C(=O)CCNC(=O)CCCO: [CH2-]C(=O)CCNC(=O)CCCO; 276
- CC(=O)[CH]CNC(=O)CCCO: CC(=O)[CH-]CNC(=O)CCCO; 261
- CC(=O)CC[N]C(=O)CCCO: CC(=O)CC[N-]C(=O)CCCO; 336
- CC(=O)CCNC(=O)[CH]CCO: CC(=O)CCNC(=O)[CH-]CCO; 173
- [CH2]C(=O)CCNC(=O)Cc1ccco1: [CH2-]C(=O)CCNC(=O)Cc1ccco1; 238
- CC(=O)[CH]CNC(=O)Cc1ccco1: CC(=O)[CH-]CNC(=O)Cc1ccco1; 234
- CC(=O)CC[N]C(=O)Cc1ccco1: CC(=O)CC[N-]C(=O)Cc1ccco1; 312
- CC(=O)CCNC(=O)[CH]c1ccco1: CC(=O)CCNC(=O)[CH-]c1ccco1; 174
- [CH2]C(=O)CCNC(C)=O: [CH2-]C(=O)CCNC(C)=O; 235
- CC(=O)[CH]CNC(C)=O: CC(=O)[CH-]CNC(C)=O; 228
- CC(=O)CC[N]C(C)=O: CC(=O)CC[N-]C(C)=O; 285
- [CH2]C(=O)NCCC(C)=O: [CH2-]C(=O)NCCC(C)=O; 164
- [CH2]C(=O)CNC(=O)CBr: [CH2-]C(=O)CNC(=O)CBr; 236
- CC(=O)[CH]NC(=O)CBr: CC(=O)[CH-]NC(=O)CBr; 196
- CC(=O)C[N]C(=O)CBr: CC(=O)C[N-]C(=O)CBr; 337
- CC(=O)CNC(=O)[CH]Br: CC(=O)CNC(=O)[CH-]Br; 201
- [CH2]C(=O)CNC(=O)CC(=O)O: [CH2-]C(=O)CNC(=O)CC(=O)O; 253
- CC(=O)[CH]NC(=O)CC(=O)O: CC(=O)[CH-]NC(=O)CC(=O)O; 244
- CC(=O)C[N]C(=O)CC(=O)O: CC(=O)C[N-]C(=O)CC(=O)O; 390
- CC(=O)CNC(=O)[CH]C(=O)O: CC(=O)CNC(=O)[CH-]C(=O)O; 293
- CC(=O)CNC(=O)CC([O])=O: CC(=O)CNC(=O)CC(=O)[O-]; 415
- [CH2]C(=O)CNC(=O)CC(C)(C)C: [CH2-]C(=O)CNC(=O)CC(C)(C)C; 236
- CC(=O)[CH]NC(=O)CC(C)(C)C: CC(=O)[CH-]NC(=O)CC(C)(C)C; 179
- CC(=O)C[N]C(=O)CC(C)(C)C: CC(=O)C[N-]C(=O)CC(C)(C)C; 306
- CC(=O)CNC(=O)[CH]C(C)(C)C: CC(=O)CNC(=O)[CH-]C(C)(C)C; 176